Distorted molecules: calculated positions (Å) and forces (eV/Å, ±0.009); atoms in the order of the SMILES, hydrogens last

C=C[C@H](N/C=C\SC)C1CC1:

Energy above the relaxed shape: 0.268 eV

C1: at (0.011, -3.044, -1.327); force (0.384, 0.172, 0.977)
C2: at (0.536, -2.300, -0.345); force (-0.142, -0.329, -0.189)
C3: at (-0.064, -1.060, 0.231); force (-1.006, 0.290, -1.140)
N4: at (0.866, 0.049, 0.065); force (-0.403, 1.510, 1.495)
C5: at (1.183, 0.482, -1.188); force (0.415, 0.081, -0.743)
C6: at (1.539, 1.726, -1.564); force (-0.032, 0.083, -0.240)
S7: at (1.581, 3.031, -0.408); force (0.269, 0.046, 0.273)
C8: at (0.509, 4.226, -1.196); force (-0.576, -0.434, -1.573)
C9: at (-0.429, -1.190, 1.674); force (2.276, -0.714, 0.222)
C10: at (-1.754, -1.749, 2.046); force (-0.137, -1.739, 0.241)
C11: at (-1.477, -0.337, 2.230); force (-0.712, 2.855, 1.122)
H12: at (-0.937, -2.772, -1.733); force (-0.475, 0.094, -0.434)
H13: at (0.464, -3.976, -1.629); force (0.043, 0.096, -0.135)
H14: at (1.467, -2.569, 0.113); force (0.463, -0.256, 0.105)
H15: at (-1.016, -0.863, -0.329); force (0.438, -0.047, 0.285)
H16: at (0.644, 0.868, 0.682); force (0.292, -1.115, -0.592)
H17: at (1.231, -0.297, -1.922); force (-0.009, -0.350, -0.356)
H18: at (1.888, 1.937, -2.582); force (-0.227, -0.239, 0.477)
H19: at (0.518, 5.117, -0.602); force (-0.186, 0.381, 0.373)
H20: at (0.858, 4.495, -2.219); force (0.034, -0.214, 0.712)
H21: at (-0.511, 3.810, -1.335); force (0.525, 0.375, 0.383)
H22: at (0.455, -1.426, 2.325); force (-1.058, 0.200, -0.598)
H23: at (-1.744, -2.382, 2.923); force (-0.262, 0.019, -0.117)
H24: at (-2.397, -2.069, 1.243); force (-0.113, -0.017, -0.043)
H25: at (-1.970, 0.398, 1.587); force (0.218, -0.390, 0.045)
H26: at (-1.357, 0.058, 3.250); force (-0.020, -0.357, -0.552)

Bond to hydrogen, length, relaxed length, force on H away from its neighbour:
C1–H12 1.067 1.082 0.611
C1–H13 1.079 1.080 -0.027
C2–H14 1.072 1.085 0.511
C3–H15 1.122 1.099 -0.522
N4–H16 1.049 1.013 -1.280
C5–H17 1.071 1.083 0.498
C6–H18 1.097 1.080 -0.561
C8–H19 1.071 1.088 0.522
C8–H20 1.114 1.088 -0.695
C8–H21 1.110 1.086 -0.671
C9–H22 1.123 1.082 -1.222
C10–H23 1.082 1.078 -0.108
C10–H24 1.077 1.080 0.105
C11–H25 1.094 1.081 -0.387
C11–H26 1.100 1.080 -0.642

COC(CCl)(OC)P(C)C:

Energy above the relaxed shape: 0.571 eV

C1: at (0.235, -1.744, 1.888); force (-1.283, -3.861, -0.517)
O2: at (0.599, -1.549, 0.539); force (0.151, 0.501, 0.207)
C3: at (0.036, -0.404, -0.026); force (-0.849, 0.450, -1.734)
C4: at (0.448, -0.581, -1.516); force (-0.075, -0.512, 1.076)
Cl5: at (-0.275, 0.561, -2.610); force (-0.293, 0.517, -0.418)
O6: at (-1.372, -0.333, 0.112); force (-0.281, -1.384, -0.402)
C7: at (-2.088, -1.468, -0.503); force (-1.059, 0.820, 3.130)
P8: at (0.565, 1.169, 0.829); force (0.913, 0.367, 0.809)
C9: at (-0.496, 2.509, 0.209); force (-1.639, -1.280, 1.810)
C10: at (2.108, 1.575, -0.069); force (0.500, -1.411, -2.255)
H11: at (-0.877, -1.982, 1.941); force (1.305, 0.436, 0.155)
H12: at (0.785, -2.685, 2.192); force (-0.602, 1.103, -0.217)
H13: at (0.478, -0.970, 2.532); force (0.470, 1.652, 1.005)
H14: at (0.144, -1.577, -1.835); force (0.180, 0.052, 0.045)
H15: at (1.518, -0.482, -1.559); force (0.352, -0.098, -0.230)
H16: at (-1.660, -2.425, -0.190); force (0.190, 0.227, -0.388)
H17: at (-2.161, -1.313, -1.536); force (0.026, -0.052, -1.475)
H18: at (-3.126, -1.427, -0.035); force (1.316, 0.066, -0.723)
H19: at (-0.485, 2.586, -0.832); force (0.060, 0.435, -1.544)
H20: at (-1.531, 2.221, 0.547); force (0.880, 0.461, -0.427)
H21: at (-0.221, 3.407, 0.739); force (0.175, 0.327, -0.052)
H22: at (2.849, 0.725, 0.004); force (-0.761, 0.823, 0.053)
H23: at (2.597, 2.448, 0.315); force (0.062, 0.491, 0.343)
H24: at (1.921, 1.737, -1.202); force (0.262, -0.131, 1.750)

Bond to hydrogen, length, relaxed length, force on H away from its neighbour:
C1–H11 1.138 1.089 -1.359
C1–H12 1.132 1.087 -1.268
C1–H13 1.036 1.089 1.970
C4–H14 1.089 1.086 -0.111
C4–H15 1.075 1.083 0.350
C7–H16 1.094 1.091 -0.235
C7–H17 1.047 1.091 1.446
C7–H18 1.139 1.086 -1.494
C9–H19 1.044 1.086 1.572
C9–H20 1.126 1.088 -1.055
C9–H21 1.078 1.091 0.291
C10–H22 1.130 1.089 -1.115
C10–H23 1.072 1.088 0.551
C10–H24 1.160 1.091 -1.770

CC#CCC(=O)[C@H](O)C(F)F:

Energy above the relaxed shape: 10.918 eV

C1: at (-1.627, 1.285, -2.768); force (-2.772, 3.901, 3.004)
C2: at (-1.407, 0.572, -1.499); force (-5.541, 23.264, -36.971)
C3: at (-1.315, 0.045, -0.671); force (5.246, -24.077, 36.428)
C4: at (-0.992, -0.818, 0.477); force (-0.675, -4.653, -0.743)
C5: at (0.533, -1.388, 0.541); force (-4.556, 3.363, 0.620)
O6: at (0.747, -2.509, 0.676); force (1.244, -6.516, 0.322)
C7: at (1.596, -0.507, 0.593); force (-5.118, 11.869, -0.128)
O8: at (2.847, -0.639, 0.775); force (3.766, -8.753, -0.787)
C9: at (1.369, 0.426, 1.830); force (-6.275, -0.131, 3.564)
F10: at (1.130, -0.313, 3.126); force (0.535, 1.530, -3.631)
F11: at (0.037, 1.492, 1.787); force (3.076, -2.880, -0.171)
H12: at (-2.465, 2.260, -2.760); force (2.254, -2.458, 0.987)
H13: at (-2.107, 0.839, -3.541); force (-0.609, -2.358, -2.143)
H14: at (-0.767, 1.788, -3.020); force (2.006, 0.846, -1.102)
H15: at (-1.424, -2.099, 0.415); force (0.513, 3.930, -0.389)
H16: at (-1.531, -0.471, 1.362); force (1.131, 0.039, 0.302)
H17: at (1.160, 0.363, -0.189); force (1.773, -1.770, 0.806)
H18: at (2.624, -1.860, 0.823); force (2.224, 3.683, 0.104)
H19: at (2.047, 1.153, 2.098); force (1.779, 1.170, -0.071)

Bond to hydrogen, length, relaxed length, force on H away from its neighbour:
C1–H12 1.286 1.087 -3.327
C1–H13 1.013 1.089 2.961
C1–H14 1.028 1.088 2.363
C4–H15 1.353 1.087 -3.866
C4–H16 1.093 1.092 -0.301
C7–H17 1.248 1.093 -2.358
O8–H18 1.242 0.968 -4.016
C9–H19 1.030 1.086 1.979

FC[C@H]1CC[C@H](OC(F)(F)F)C1:

Energy above the relaxed shape: 6.703 eV

F1: at (2.624, 1.924, 0.476); force (-1.244, -1.864, -2.099)
C2: at (2.092, 1.239, -0.922); force (-2.843, 2.805, 6.026)
C3: at (0.927, 0.401, -0.750); force (0.774, -1.298, -3.821)
C4: at (1.377, -0.790, 0.011); force (1.219, -5.138, -6.309)
C5: at (0.591, -0.924, 1.065); force (-5.139, 8.851, 6.355)
C6: at (-0.761, -0.143, 0.755); force (0.510, -2.634, -2.475)
O7: at (-1.733, -1.169, -0.224); force (13.065, 0.256, 1.448)
C8: at (-2.870, -1.016, -0.011); force (-8.281, 1.391, -6.624)
F9: at (-3.405, -1.818, -1.091); force (-1.385, -1.114, 1.861)
F10: at (-3.376, 0.162, -0.497); force (-0.195, 1.831, 0.820)
F11: at (-3.363, -1.151, 1.125); force (-1.755, -1.361, 3.563)
C12: at (-0.332, 0.906, -0.135); force (2.975, 3.427, 2.869)
H13: at (2.939, 0.958, -1.259); force (5.438, -3.198, -2.151)
H14: at (1.923, 2.113, -1.326); force (-1.374, 4.400, -2.424)
H15: at (0.662, 0.115, -1.862); force (0.673, 0.242, 1.782)
H16: at (2.365, -0.981, 0.280); force (1.978, 0.649, -0.100)
H17: at (1.065, -1.792, -0.434); force (0.911, 1.117, -1.366)
H18: at (0.237, -1.634, 1.579); force (-1.292, -6.691, 3.169)
H19: at (0.987, -0.202, 1.842); force (-0.524, -0.468, 0.101)
H20: at (-1.480, 0.114, 1.444); force (-0.977, 0.318, 2.035)
H21: at (0.012, 1.832, 0.547); force (-0.595, -1.983, -0.697)
H22: at (-1.000, 1.429, -0.704); force (-1.938, 0.461, -1.962)

Bond to hydrogen, length, relaxed length, force on H away from its neighbour:
C2–H13 0.954 1.089 6.531
C2–H14 0.978 1.089 5.173
C3–H15 1.178 1.091 -1.892
C4–H16 1.042 1.088 1.731
C4–H17 1.140 1.089 -0.698
C5–H18 0.945 1.087 7.232
C5–H19 1.132 1.091 -0.412
C6–H20 1.028 1.087 2.126
C12–H21 1.200 1.091 -2.096
C12–H22 1.022 1.087 2.596